Computed reaction energies (gas phase, 298.15 K, machine-learned potential, ±4 kJ/mol):

reaction	heat of reaction (kJ/mol)
NC(=O)C=CC1OCc2nncnc2O1 + O -> N + O=C(O)C=CC1OCc2nncnc2O1	6.5
NC(=O)C=CC1OCc2nncnc2O1 + Cl -> NC(=O)CC(Cl)C1OCc2nncnc2O1	-63.2
NC(=O)C=Cc1ccc(NCCO)nc1 + BrBr -> NC(=O)C(Br)C(Br)c1ccc(NCCO)nc1	-89.7
NC(=O)C=Cc1ccc(NCCO)nc1 + ClCl -> NC(=O)C=Cc1ccc(NCC(O)Cl)nc1 + Cl	-144.1
NC(=O)CC1CCC(C(N)=O)CC1 + O -> N + NC(=O)C1CCC(CC(=O)O)CC1	1.6
NC(=O)CC1CCC(C(N)=O)CC1 + ClCl -> NC(=O)C1CCC(C(Cl)C(N)=O)CC1 + Cl	-125.0
NC(=O)CC1CCCS1 + O -> N + O=C(O)CC1CCCS1	4.7
NC(=O)CC1CCCS1 + ClCl -> NC(=O)CC1(Cl)CCCS1 + Cl	-126.4
NC(=O)CCCS(=O)(=O)c1nc(C(F)(F)F)c(C(F)F)s1 + ClCl -> NC(=O)CCCS(=O)(=O)c1nc(C(F)(F)F)c(C(F)(F)Cl)s1 + Cl	-106.9
NC(=O)CCCS(=O)(=O)c1nc(C(F)(F)F)c(C(F)F)s1 + C -> CCC(N)=O + CCS(=O)(=O)c1nc(C(F)(F)F)c(C(F)F)s1	17.6
NC(=O)CCc1ccncc1N + ClCl -> NC(=O)CC(Cl)c1ccncc1N + Cl	-118.7
NC(=O)CCc1ccncc1N + O[N+](=O)[O-] -> NC(=O)CCc1cc([N+](=O)[O-])ncc1N + O	-132.8
NC(=O)CNC12CCCCC1CCC2Cl + C -> CC(N)=O + CNC12CCCCC1CCC2Cl	28.7
NC(=O)CNC12CCCCC1CCC2Cl + ClCl -> NC(=O)C(Cl)NC12CCCCC1CCC2Cl + Cl	-129.5
NC(=O)CNNc1nonc1F + C -> CC(N)=O + CNNc1nonc1F	21.1
NC(=O)CNNc1nonc1F + C -> CCNNc1nonc1F + NC=O	41.2
NC(=O)COc1ccccc1N + O[N+](=O)[O-] -> NC(=O)COc1c(N)cccc1[N+](=O)[O-] + O	-104.5
NC(=O)COc1ccccc1N + O[N+](=O)[O-] -> NC(=O)COc1cc([N+](=O)[O-])ccc1N + O	-130.2
NC(=O)CS(=O)(=O)c1cnoc1 + O[N+](=O)[O-] -> NC(=O)CS(=O)(=O)c1cnoc1[N+](=O)[O-] + O	-65.2
NC(=O)CS(=O)(=O)c1cnoc1 + C -> CC(N)=O + CS(=O)(=O)c1cnoc1	8.8
NC(=O)CSc1ccccc1Cc1ccon1 + O[N+](=O)[O-] -> NC(=O)CSc1c(Cc2ccon2)cccc1[N+](=O)[O-] + O	-110.4
NC(=O)CSc1ccccc1Cc1ccon1 + C -> CC(N)=O + CSc1ccccc1Cc1ccon1	23.0
NC(=O)CSc1ccnc2ccncc12 + C -> CC(N)=O + CSc1ccnc2ccncc12	23.8
NC(=O)CSc1ccnc2ccncc12 + C -> CCSc1ccnc2ccncc12 + NC=O	42.2